## Geometry and vibrations (calculated, gas phase, Å, at the energy minimum)

### C#CC/C(O)=C\C(=O)CC(N)=O, C8H9NO3

21
C#CC/C(O)=C\C(=O)CC(N)=O
H -1.1507 1.8150 0.0762
H 1.2020 -0.8740 1.4279
O 0.4320 2.1455 1.9720
H 1.1366 2.0654 2.6310
O -3.5047 -1.1566 -2.3059
H 3.6342 1.0577 4.3311
H 2.2472 0.0786 0.4324
O 0.3969 -0.9361 -0.8968
C 0.5164 1.1212 1.1160
N -1.5584 -2.3193 -2.3096
H -0.6047 -2.3076 -1.9841
H -1.0013 0.3450 -2.8646
C -0.3959 1.0445 0.1219
C 3.0648 0.7904 3.4749
H -2.2185 0.8649 -1.6975
C -0.4154 -0.0137 -0.8709
C -2.2962 -1.1918 -2.1789
C 1.6323 0.1219 1.3307
C 2.4451 0.4504 2.4981
C -1.5010 0.0844 -1.9281
H -2.0607 -3.1858 -2.3756

Frequencies (harmonic, cm-1): 19, 29, 57, 92, 119, 173, 177, 261, 281, 317, 375, 406, 447, 461, 511, 531, 561, 572, 610, 641, 649, 690, 699, 788, 831, 844, 904, 935, 962, 978, 992, 1105, 1153, 1197, 1224, 1267, 1306, 1322, 1360, 1378, 1436, 1454, 1459, 1614, 1652, 1720, 1769, 2175, 3052, 3077, 3110, 3152, 3210, 3456, 3546, 3687, 3703
Zero-point energy: 100.8 kcal/mol
Entropy at 298.15 K (vibrations below 60 cm^-1 counted as 60): 464.4 J/(mol K)
Rotational constants (GHz): 2.628, 0.379, 0.345

### C#CC/C(O)=C/C(=O)CCC=C, C10H12O2

24
C#CC/C(O)=C/C(=O)CCC=C
H -1.6557 -0.4340 0.0568
C 0.6140 1.0098 -0.3434
H -0.0911 1.6821 0.1540
C 2.0180 1.5979 -0.3495
H -2.3495 -3.0955 2.2748
H 2.6956 4.2722 -2.4838
C -0.9320 -2.1533 1.0351
C 2.7210 3.2747 -2.0703
H 0.8909 -2.2861 1.3732
H 2.6945 0.9315 -0.8838
H -5.2336 -1.0738 -0.0559
H 0.2401 0.8953 -1.3647
C 2.0369 2.9581 -0.9723
H 3.3298 2.5390 -2.5796
O 1.5395 -0.8910 0.7675
C -2.2340 -2.8798 1.2111
C -0.7867 -0.9425 0.4421
C -3.4045 -2.1678 0.7133
O 0.0852 -2.8428 1.5353
C -4.3746 -1.5834 0.3042
H -2.1432 -3.8466 0.7123
H 2.3796 1.6502 0.6792
C 0.5232 -0.3358 0.3316
H 1.4365 3.7215 -0.4870

Frequencies (harmonic, cm-1): 32, 46, 65, 72, 104, 128, 150, 165, 255, 268, 319, 362, 371, 441, 476, 529, 568, 614, 645, 650, 666, 745, 787, 812, 917, 937, 942, 948, 955, 964, 995, 1002, 1025, 1075, 1123, 1150, 1209, 1228, 1236, 1296, 1313, 1327, 1333, 1394, 1422, 1459, 1461, 1462, 1474, 1492, 1656, 1696, 1700, 2186, 3028, 3049, 3049, 3065, 3086, 3102, 3137, 3146, 3204, 3230, 3237, 3462
Zero-point energy: 122.1 kcal/mol
Entropy at 298.15 K (vibrations below 60 cm^-1 counted as 60): 480.7 J/(mol K)
Rotational constants (GHz): 1.861, 0.365, 0.310

### C#CC/C(O)=C\C(=O)CNC(C)=O, C9H11NO3

24
C#CC/C(O)=C\C(=O)CNC(C)=O
C -0.1878 0.0359 0.0879
H -1.9419 1.2943 0.4199
C 0.8913 4.6661 -2.9077
C -0.2666 -3.2431 1.7927
H 0.2691 -5.2845 1.5829
H 0.9665 5.5875 -3.4311
H 0.7655 1.5030 -2.2694
H -1.7834 -1.3185 0.5247
H 0.9351 -2.0899 0.5543
H 1.5946 -4.1792 1.1610
C 0.8491 3.6079 -2.3312
C 0.7063 2.3557 -1.5943
O -1.4187 3.3469 -0.9138
N 0.0614 -2.1610 1.0483
C -0.6003 2.2901 -0.8312
H -1.0126 4.0159 -1.4830
C 0.7588 -4.3480 1.8361
H -1.0376 -0.6180 1.9403
H 1.1325 -4.4321 2.8545
C -0.8185 -1.0349 0.9536
O -1.3252 -3.3110 2.3961
O 0.9156 -0.1450 -0.4130
H 1.5325 2.2243 -0.8968
C -0.9855 1.2374 -0.0808

Frequencies (harmonic, cm-1): 18, 37, 54, 58, 69, 102, 141, 168, 182, 195, 252, 301, 316, 386, 439, 463, 492, 510, 565, 580, 613, 636, 648, 648, 689, 735, 834, 843, 935, 956, 984, 997, 1000, 1013, 1062, 1112, 1192, 1225, 1243, 1254, 1274, 1318, 1329, 1384, 1409, 1438, 1457, 1481, 1487, 1499, 1548, 1666, 1728, 1746, 2175, 3031, 3059, 3060, 3078, 3110, 3142, 3151, 3196, 3456, 3623, 3692
Zero-point energy: 117.9 kcal/mol
Entropy at 298.15 K (vibrations below 60 cm^-1 counted as 60): 508.2 J/(mol K)
Rotational constants (GHz): 2.834, 0.266, 0.244